# Geometry, computed (isolated molecules, Å, at the energy minimum)

## CO[C@H]1CCCC[C@@H]1C[C@@H](Cc1ccnnc1)NC(C)=O, C16H25N3O2

Rotational constants (GHz): 0.377, 0.208, 0.144

46
CO[C@H]1CCCC[C@@H]1C[C@@H](Cc1ccnnc1)NC(C)=O
H 1.17 -0.72 -1.28
C -0.42 2.14 -0.80
C 2.24 -4.90 -0.13
H 2.00 2.70 1.42
H -4.74 -1.78 0.69
H -1.99 0.01 0.21
N 3.84 -3.28 0.18
H -4.04 -0.19 1.08
H 0.20 0.95 0.83
C 1.52 -2.79 0.68
H -0.60 -2.28 -0.67
C 1.31 3.88 -0.23
N 3.52 -4.52 -0.20
N -1.72 -0.94 0.42
H 3.22 -1.47 0.90
C -0.43 -1.39 -0.06
H -2.75 3.48 -1.22
H -4.15 -1.47 2.31
H -0.80 4.25 -0.56
H -3.67 1.97 -1.32
H 1.57 4.03 -1.28
C -0.16 3.48 -0.13
H -2.41 2.32 -2.52
C 1.20 -4.08 0.29
H -0.45 3.38 0.92
H 3.25 3.06 0.24
O -2.37 -3.02 0.98
H -0.41 -0.17 -1.81
C 1.93 1.45 -0.33
C 0.22 -0.32 -0.93
C 0.47 -1.82 1.12
H 2.21 1.52 -1.39
H 2.55 0.67 0.11
H 1.47 4.83 0.28
H -0.22 2.23 -1.88
C 2.88 -2.46 0.60
H 2.06 -5.92 -0.44
C -3.97 -1.27 1.26
H -0.17 -2.31 1.86
O -1.78 1.74 -0.64
C 0.46 1.04 -0.23
C -2.69 2.42 -1.47
H 0.92 -0.95 1.59
C -2.63 -1.83 0.88
H 0.18 -4.44 0.33
C 2.20 2.79 0.35

## CO[C@H]1CCCC[C@H]1CC[C@H]1CCC[C@H]([N+](=O)[O-])N1, C14H26N2O3

Rotational constants (GHz): 0.570, 0.216, 0.195

45
CO[C@H]1CCCC[C@H]1CC[C@H]1CCC[C@H]([N+](=O)[O-])N1
C -0.91 1.07 -1.13
H 3.55 -0.61 0.55
N -2.09 0.89 -1.98
C 0.91 -1.48 0.52
H -4.11 2.93 -0.31
H 0.15 -3.47 -0.95
H 2.18 -2.28 3.65
C 2.85 -0.00 1.13
H 1.89 1.52 -0.92
C 2.25 -1.93 2.62
C -3.15 2.41 -0.40
C -3.30 1.20 -1.32
C -2.05 3.32 -0.93
H -4.12 1.32 -2.03
H -0.18 2.74 0.01
O -3.18 -1.02 -0.44
H -0.07 2.96 -1.73
H -1.99 4.22 -0.33
H 1.80 -4.02 -1.35
H 3.80 -0.48 3.01
C 2.81 -0.51 2.57
C -0.71 2.57 -0.93
H -1.09 0.60 -0.16
C 0.87 -1.99 1.96
C 0.28 0.38 -1.78
H 2.17 0.14 3.17
C 1.18 -3.56 -0.58
H 2.35 -0.07 -1.50
H -0.11 -1.49 0.12
H 1.18 -4.20 0.30
H -2.89 2.07 0.61
H 3.22 1.03 1.11
H 0.43 0.83 -2.77
H -2.12 -0.02 -2.40
H 0.17 -1.35 2.51
C 1.57 0.48 -0.97
C 1.48 -0.06 0.46
H -2.31 3.62 -1.95
H 0.46 -3.00 1.99
O 1.73 -2.29 -0.32
O -4.85 0.22 0.17
H 2.92 -2.61 2.09
H 0.03 -0.67 -1.94
H 0.80 0.56 1.04
N -3.82 0.02 -0.45

## CO[C@H]1CCCC[C@H]1CC[C@@H]1CCC[C@H]([N+](=O)[O-])N1, C14H26N2O3

Rotational constants (GHz): 0.761, 0.168, 0.165

45
CO[C@H]1CCCC[C@H]1CC[C@@H]1CCC[C@H]([N+](=O)[O-])N1
N 0.95 -1.77 -4.00
C 0.73 0.68 -0.15
O 0.52 2.91 1.62
H -1.09 -1.41 -0.42
C 0.37 -0.16 -1.37
H 2.51 -2.08 -1.52
O 0.19 -0.94 -4.48
N -0.68 -2.29 -2.21
H 0.70 3.97 3.41
C -2.73 1.60 1.38
H 1.65 4.53 2.03
H -0.24 -3.45 -3.85
C 0.77 -2.44 -0.27
H 1.17 -1.89 0.59
H 1.00 1.13 2.52
H -3.04 0.60 1.71
H -1.37 -1.76 -2.73
H 1.26 -0.25 -1.99
C 0.12 1.64 2.09
C -0.38 0.84 0.89
C -0.20 -1.55 -1.04
H -1.19 0.74 3.52
H -0.64 -0.15 1.29
O 2.15 -1.81 -4.20
C -2.23 2.38 2.59
H -2.02 0.87 -0.51
H -0.60 2.31 4.02
H 1.03 1.67 -0.49
H 2.11 -3.96 -3.07
C -1.65 1.47 0.32
C 0.28 -2.85 -3.09
H -3.00 2.43 3.36
H -1.40 2.45 -0.08
H -3.61 2.08 0.96
H 2.57 -3.58 -0.62
H 2.14 3.06 2.90
H -2.01 3.41 2.29
C -0.97 1.75 3.16
C 1.33 -3.67 -2.37
H 0.22 -3.30 0.11
H 0.83 -4.57 -2.03
C 1.91 -2.92 -1.17
C 1.29 3.65 2.54
H -0.37 0.37 -1.98
H 1.61 0.26 0.34